Electron affinities of radicals (calculated, isolated molecules, 298.15 K, ±0.5 kcal/mol)

radical,anion,electron affinity (kcal/mol)
C=C(C)[CH]C(=O)N(C)CC(F)(F)F,C=C(C)[CH-]C(=O)N(C)CC(F)(F)F,44.1
C=C(C)[CH]C(=O)N(C)CCN,C=C(C)[CH-]C(=O)N(C)CCN,40.6
C=C(C)CC(=O)N(C)CC[NH],C=C(C)CC(=O)N(C)CC[NH-],28.5
[CH2]C(=O)N(C)CC(=C)C,C=C(C)CN(C)C([CH2-])=O,39.5
C=C[CH]C(=O)N(C)C,C=C[CH-]C(=O)N(C)C,36.4
C=C[CH]C(=O)N(C)CC,C=C[CH-]C(=O)N(C)CC,36.3
C=C[CH]C(=O)N(C)CC(=O)O,C=C[CH-]C(=O)N(C)CC(=O)O,56.9
C=CCC(=O)N(C)[CH]C(=O)O,C=CCC(=O)N(C)[CH-]C(=O)O,53.0
C=CCC(=O)N(C)CC([O])=O,C=CCC(=O)N(C)CC(=O)[O-],91.5
C=C[CH]C(=O)N(C)CC(C)(C)C,C=C[CH-]C(=O)N(C)CC(C)(C)C,36.2
C=C[CH]C(=O)N(C)CC(C)=O,C=C[CH-]C(=O)N(C)CC(C)=O,39.9
C=CCC(=O)N(C)[CH]C(C)=O,C=CCC(=O)N(C)[CH-]C(C)=O,42.4
[CH2]C(=O)CN(C)C(=O)CC=C,C=CCC(=O)N(C)CC([CH2-])=O,51.9